## Reaction enthalpies from bond strengths (calculated, isolated molecules, 298.15 K, bond dissociation enthalpies in kJ/mol, ±3 kJ/mol)

N#CCC(=O)Nc1cccc(CO)c1 + ammonia (N) -> NNc1cccc(CO)c1 + N#CCC=O
Broken: N-C in N#CCC(=O)Nc1cccc(CO)c1 365.2, N-H in ammonia (N) 448.6
Formed: N-N in NNc1cccc(CO)c1 227.4, C-H in N#CCC=O 379.7
ΔH = 813.8 - 607.1 = 206.7 kJ/mol

N#CCC(=O)Nc1cccc(N)c1 + chloromethane (CCl) -> methane (C) + N#CC(Cl)C(=O)Nc1cccc(N)c1
Broken: H-C in N#CCC(=O)Nc1cccc(N)c1 380.9, C-Cl in chloromethane (CCl) 349.7
Formed: H-C in methane (C) 438.0, C-Cl in N#CC(Cl)C(=O)Nc1cccc(N)c1 275.1
ΔH = 730.6 - 713.1 = 17.5 kJ/mol

N#CCC(=O)Nc1ccccc1 + hydrogen fluoride (F) -> fluorobenzene (Fc1ccccc1) + N#CCC(N)=O
Broken: C-N in N#CCC(=O)Nc1ccccc1 473.6, F-H in hydrogen fluoride (F) 570.3
Formed: C-F in fluorobenzene (Fc1ccccc1) 529.5, N-H in N#CCC(N)=O 482.6
ΔH = 1043.9 - 1012.1 = 31.8 kJ/mol

N#Cc1cccc(NC(=O)CC(N)=O)c1 + ammonia (N) -> N#Cc1cccc(NC(N)=O)c1 + acetamide (CC(N)=O)
Broken: C-C in N#Cc1cccc(NC(=O)CC(N)=O)c1 367.6, N-H in ammonia (N) 448.6
Formed: C-N in N#Cc1cccc(NC(N)=O)c1 406.6, C-H in acetamide (CC(N)=O) 412.2
ΔH = 816.2 - 818.8 = -2.6 kJ/mol